**Calculated conformers (gas phase, atoms numbered as in the SMILES, hydrogens last, ±0.004 eV)**

CC(C)(C)[C@H]1CC[C@H](Br)CC1

conformer: shape, energy above the lowest (eV)
1: C1-C2-C5-C6 -63°; C2 on C5 equatorial; Br9 on C8 equatorial, 0.000
2: C1-C2-C5-C6 167°, 0.249
3: C1-C2-C5-C6 168°, 0.255

CC(C)(C)[C@H]1CC[C@H](C#N)CC1

1: C1-C2-C5-C6 -63°; C2 on C5 equatorial; C9 on C8 equatorial, 0.000
2: C1-C2-C5-C6 70°; C2 on C5 axial; C9 on C8 axial, 0.205
3: C1-C2-C5-C6 168°, 0.226
4: C1-C2-C5-C6 67°, 0.236